Isomers (calculated, gas phase, 298.15 K):

C18H36N2OS2 (±0.3 kcal/mol):

isomer: enthalpy above the lowest of these (kcal/mol)
- CC(C)(C)[C@H]1CNCSC[C@@H](C(C)(C)CCN[C@H]2OCCS2)C1: 0.0
- CC(C)(C)[C@H]1CNCSC[C@@H](C(C)(C)CCN[C@@H]2OCCS2)C1: 0.3
- CC(C)(C)[C@H]1CNCSC[C@H](C(C)(C)CCN[C@@H]2OCCS2)C1: 0.9
- CC(C)(C)[C@H]1CNCSC[C@H](C(C)(C)CCN[C@H]2OCCS2)C1: 2.8

C7H12N2O2S (±0.2 kcal/mol):

- C#CC[C@H](N)C(=O)NC[S@](C)=O: 0.0
- C#CC[C@H](N)C(=O)NC[S@@](C)=O: 0.7

C8H15P (±0.19 kcal/mol):

- C=C(C)[C@H]1C[C@@H]1P(C)C: 0.0
- C=C(C)[C@H]1C[C@H]1P(C)C: 1.7

C13H18OS (±0.2 kcal/mol):

- C=C[C@H](OC/C=C/c1cccs1)C(C)C: 0.0
- C=C[C@H](OC/C=C\c1cccs1)C(C)C: 1.1

C8H14O2 (±0.2 kcal/mol):

- OC[C@H]1CC[C@@H]([C@@H]2CO2)C1: 0.0
- OC[C@H]1CC[C@@H]([C@H]2CO2)C1: 0.2
- OC[C@H]1CC[C@H]([C@H]2CO2)C1: 1.3
- OC[C@H]1CC[C@H]([C@@H]2CO2)C1: 1.6

C13H18F3NO (±0.8 kcal/mol):

- CC(C)(C)[C@](N)(O)Cc1ccc(C(F)(F)F)cc1: 0.0
- CC(=O)[C@H]1CCCC[C@@H](CCC(F)(F)F)[C@H]1C#N: 8.7

C5H4ClN (±0.3 kcal/mol):

- N#C/C=C\C=C/Cl: 0.0
- N#CC=C=CCCl: 18.2
- C#C[C@H](Cl)CC#N: 21.4
- N#CCC#CCCl: 21.9
- C#CC[C@H](Cl)C#N: 23.0
- C#C/N=C/C=C/Cl: 40.3

C8H14O (±0.4 kcal/mol):

- CC(=O)C1(C)CCCC1: 0.0
- C[C@H]1CC[C@H]2CCO[C@H]21: 6.0
- C1CO[C@H]2CCC[C@H]2C1: 6.4
- C1CC[C@H]2CC[C@H]2OC1: 26.3
- C[C@]12CCOCC[C@H]1C2: 29.7
- C1COC[C@H]2CC[C@H]2C1: 29.7